Reaction enthalpies from bond strengths (computed, isolated molecules, 298.15 K, bond dissociation enthalpies in kcal/mol, machine-learned potential, ±0.5 kcal/mol)

COC(=O)c1ncc(S(C)(=O)=O)cn1 + hydrogen peroxide (OO) → CS(=O)(=O)O + COC(=O)c1ncc(O)cn1: ΔH -71.6 kcal/mol
  broken: S-C in COC(=O)c1ncc(S(C)(=O)=O)cn1 80.9, O-O in hydrogen peroxide (OO) 50.1
  formed: S-O in CS(=O)(=O)O 90.4, C-O in COC(=O)c1ncc(O)cn1 112.2

CCCNCCl + ammonia (N) → NCCl + CCCN: ΔH 5.1 kcal/mol
  broken: C-N in CCCNCCl 86.3, N-H in ammonia (N) 107.2
  formed: C-N in NCCl 89.0, N-H in CCCN 99.4

COC(=O)CC(Cl)C=O + ammonia (N) → methylamine (CN) + O=CC(Cl)CC(=O)O: ΔH 1.4 kcal/mol
  broken: C-O in COC(=O)CC(Cl)C=O 89.8, N-H in ammonia (N) 107.2
  formed: C-N in methylamine (CN) 84.2, O-H in O=CC(Cl)CC(=O)O 111.4